**Computed bond dissociation enthalpy by substituent (isolated molecules, 298.15 K, ±1.7 kJ/mol)**

substituent	molecule	product	bond dissociation enthalpy (kJ/mol)
4-pyridyl	C=C(C)c1ccncc1	[CH2]C(=C)c1ccncc1 + [H]	370
2-oxopropyl	C=C(C)CC(C)=O	[CH2]C(=C)CC(C)=O + [H]	371
allyl	C=CCC(=C)C	[CH2]C(=C)CC=C + [H]	372
methyl	C=C(C)C	[CH2]C(=C)C + [H]	372
methylsulfinyl	C=C(C)S(C)=O	[CH2]C(=C)S(C)=O + [H]	373
fluoro	C=C(C)F	[CH2]C(=C)F + [H]	374
cyano	C=C(C)C#N	[CH2]C(=C)C#N + [H]	374
hydroxy	C=C(C)O	[CH2]C(=C)O + [H]	378